A relaxed molecule: computed positions (Å); atoms in no particular order

H1: at (1.41, 0.21, -0.41)
H2: at (0.28, -3.76, -0.65)
H3: at (2.84, -2.26, -0.02)
H4: at (1.67, -2.96, 1.12)
H5: at (-0.45, 1.24, 3.47)
C6: at (-0.67, 1.58, 2.47)
C7: at (1.08, -0.56, -1.11)
H8: at (-0.33, -2.65, -1.88)
H9: at (-2.22, 0.39, -1.59)
C10: at (0.52, -2.88, -1.23)
C11: at (-1.17, 1.07, 0.16)
H12: at (-1.05, 4.43, 0.68)
H13: at (1.87, -0.71, -1.85)
S14: at (-0.10, 0.48, -3.35)
C15: at (1.90, -2.07, 0.54)
H16: at (2.07, -1.24, 1.22)
H17: at (1.38, -3.11, -1.88)
N18: at (0.79, -1.76, -0.34)
H19: at (-0.56, 3.66, 2.98)
C20: at (-0.72, 2.94, 2.19)
C21: at (-1.39, 0.08, -0.96)
H22: at (-1.44, 2.77, -1.12)
C23: at (-1.22, 2.44, -0.11)
C24: at (-0.15, -0.02, -1.81)
H25: at (-0.83, -0.41, 1.66)
C26: at (-1.00, 3.37, 0.90)
C27: at (-0.89, 0.65, 1.46)
H28: at (-1.60, -0.90, -0.53)

SMILES: CN(C)CC(=S)Cc1ccccc1